One bond to hydrogen stretched or pressed: computed positions (Å) and forces (meV/Å, ±9); atoms in the order of the SMILES, hydrogens last

| molecule | bond | relaxed length (Å) | length (Å) | force on H, away from its neighbour (meV/Å) | energy above the relaxed shape (meV) |
| --- | --- | --- | --- | --- | --- |
| CN(/C=C\c1cccs1)Cc1ccc(Cl)cc1 | C6–H23 | 1.079 | 1.186 | -2857 | 170 |
| NC[C@@H]1CC[C@H](Cl)C1 | C6–H18 | 1.085 | 1.194 | -2665 | 161 |
| N[C@@H]1CC[C@H](c2ccc(C(F)(F)F)cc2)C1=O | C4–H24 | 1.089 | 1.306 | -3953 | 525 |

**CN(/C=C\c1cccs1)Cc1ccc(Cl)cc1**

atom x y z Fx Fy Fz
C1 0.819 2.582 1.209 -15 4 10
N2 -0.159 1.594 0.782 37 -5 -25
C3 -1.476 1.972 1.048 -17 31 21
C4 -2.612 1.269 0.862 -7 -28 -6
C5 -2.776 -0.109 0.432 80 69 42
C6 -1.896 -1.166 0.428 2516 184 812
C7 -2.481 -2.380 -0.015 61 -48 13
C8 -3.800 -2.238 -0.344 22 19 13
S9 -4.331 -0.629 -0.114 10 -3 -11
C10 0.118 1.102 -0.561 -15 1 21
C11 1.291 0.154 -0.619 -7 10 -37
C12 1.922 -0.081 -1.840 -23 22 10
C13 2.964 -0.991 -1.947 13 -7 -2
C14 3.388 -1.668 -0.811 -12 0 44
Cl15 4.694 -2.799 -0.929 0 -1 -7
C16 2.785 -1.445 0.418 -2 15 -30
C17 1.738 -0.534 0.506 31 -15 20
H18 0.764 3.498 0.607 3 -3 1
H19 1.820 2.167 1.113 4 -4 -3
H20 0.653 2.834 2.254 5 2 0
H21 -1.579 2.959 1.490 4 -18 -13
H22 -3.523 1.797 1.106 -7 7 2
H23 -0.770 -1.072 0.790 -2715 -232 -860
H24 -1.949 -3.316 -0.084 -5 7 2
H25 -4.480 -2.989 -0.709 -2 -7 -3
H26 0.307 1.947 -1.237 6 9 -7
H27 -0.768 0.591 -0.932 8 -3 -2
H28 1.592 0.454 -2.723 3 -7 5
H29 3.450 -1.173 -2.894 1 1 -5
H30 3.132 -1.977 1.292 7 -5 2
H31 1.264 -0.347 1.461 14 3 -4

**NC[C@@H]1CC[C@H](Cl)C1**

atom x y z Fx Fy Fz
N1 -1.667 1.807 -1.154 -5 22 6
C2 -1.548 0.666 -0.251 -11 -16 -10
C3 -0.297 -0.137 -0.571 3 18 47
C4 -0.193 -1.408 0.298 -25 18 20
C5 1.277 -1.496 0.705 93 -5 49
C6 1.683 -0.039 0.865 2437 364 145
Cl7 1.047 0.593 2.433 33 -9 -45
C8 1.003 0.657 -0.307 88 27 -33
H9 -1.875 1.489 -2.092 -1 -3 -12
H10 -2.431 2.408 -0.875 10 -13 2
H11 -1.465 1.046 0.768 0 5 15
H12 -2.417 -0.005 -0.278 2 -1 -4
H13 -0.340 -0.415 -1.627 9 -3 -16
H14 -0.809 -1.291 1.192 7 -3 -12
H15 -0.536 -2.301 -0.222 6 -5 -6
H16 1.455 -2.088 1.601 2 8 -14
H17 1.873 -1.917 -0.109 -2 0 -12
H18 2.863 0.139 0.916 -2629 -412 -139
H19 1.673 0.595 -1.166 -15 -7 18
H20 0.810 1.710 -0.120 -2 16 -2

**N[C@@H]1CC[C@H](c2ccc(C(F)(F)F)cc2)C1=O**

atom x y z Fx Fy Fz
N1 0.213 -2.462 2.294 30 -44 -18
C2 0.979 -1.304 2.758 0 -7 -11
C3 0.043 -0.262 3.356 -174 -127 -100
C4 -0.589 0.421 2.136 -2340 -2000 -1276
C5 0.571 0.552 1.140 -178 -146 -47
C6 0.187 0.623 -0.308 9 24 -71
C7 0.492 1.739 -1.081 -8 -30 43
C8 0.123 1.800 -2.421 14 24 -25
C9 -0.551 0.732 -2.995 0 3 6
C10 -0.994 0.799 -4.424 0 -19 -1
F11 -0.906 -0.392 -5.030 0 16 3
F12 -0.267 1.664 -5.138 -6 0 -5
F13 -2.275 1.188 -4.528 3 2 -1
C14 -0.858 -0.395 -2.236 -13 -10 -24
C15 -0.489 -0.447 -0.902 34 34 14
C16 1.471 -0.643 1.470 -5 -16 17
O17 2.398 -1.036 0.810 5 3 -6
H18 -0.195 -2.949 3.081 -2 -6 7
H19 0.831 -3.111 1.822 -10 7 18
H20 1.822 -1.555 3.407 5 6 1
H21 -0.698 -0.703 4.022 20 9 -4
H22 0.624 0.459 3.932 4 44 -16
H23 -1.037 1.383 2.375 -151 -103 -78
H24 -1.516 -0.346 1.629 2786 2343 1541
H25 1.163 1.437 1.398 -24 21 22
H26 1.025 2.568 -0.636 -3 -2 -5
H27 0.367 2.668 -3.014 -6 -13 7
H28 -1.374 -1.228 -2.692 10 6 5
H29 -0.715 -1.327 -0.313 -1 -19 3